Bonds broken and formed (calculated, gas phase, 298.15 K, bond dissociation enthalpies in kJ/mol, from a machine-learned potential, ±2 kJ/mol):

CC(=O)CN1CCCO1 + ammonia (N) -> NC(=O)CN1CCCO1 + methane (C)
Broken: C-C in CC(=O)CN1CCCO1 362.0, N-H in ammonia (N) 448.6
Formed: C-N in NC(=O)CN1CCCO1 427.6, C-H in methane (C) 438.0
ΔH = 810.6 - 865.6 = -55.0 kJ/mol